Calculated geometry of CN(c1csc(/N=N/c2ccccc2)c1)c1ncn[nH]1, C13H12N6S (gas phase, Å, at the energy minimum)

32
CN(c1csc(/N=N/c2ccccc2)c1)c1ncn[nH]1 C13H12N6S
C 2.833 -3.517 0.647
N 2.243 -2.801 -0.480
C 0.985 -2.187 -0.275
C -0.195 -2.884 -0.284
S -1.554 -1.896 0.041
C -0.535 -0.501 0.171
N -1.007 0.777 0.436
N -2.255 0.826 0.586
C -2.769 2.120 0.844
C -4.150 2.190 1.007
C -4.756 3.416 1.255
C -3.981 4.566 1.340
C -2.597 4.491 1.179
C -1.984 3.274 0.931
C 0.789 -0.803 -0.009
C 3.125 -2.175 -1.325
N 4.439 -2.301 -1.305
C 4.819 -1.535 -2.369
N 3.848 -0.945 -3.029
N 2.749 -1.372 -2.340
H 3.215 -2.830 1.407
H 3.655 -4.125 0.284
H 2.069 -4.152 1.085
H -0.315 -3.939 -0.470
H -4.726 1.279 0.934
H -5.828 3.473 1.379
H -4.450 5.521 1.531
H -1.998 5.388 1.247
H -0.915 3.199 0.803
H 1.573 -0.063 0.049
H 5.849 -1.408 -2.655
H 1.828 -1.088 -2.617

Rotational constants (GHz): 0.735, 0.126, 0.113